Conformers, computed (gas phase, atoms numbered as in the SMILES, hydrogens last, machine-learned potential, ±0.1 kcal/mol)

O=C(/C=C\c1ccc(Cl)cc1)Cc1cccs1

{"conformer": "1", "shape": "O1-C2-C3-C4 -136°; C3-C4-C5-C6 -137°; O1-C2-C12-C13 58°; C2-C12-C13-C14 -29°", "energy_above_the_lowest_kcal_per_mol": 0.00}
{"conformer": "2", "shape": "O1-C2-C3-C4 -80°; C3-C4-C5-C6 -135°; O1-C2-C12-C13 105°; C2-C12-C13-C14 -70°", "energy_above_the_lowest_kcal_per_mol": 0.38}
{"conformer": "3", "shape": "O1-C2-C3-C4 -136°; C3-C4-C5-C6 42°; O1-C2-C12-C13 -135°; C2-C12-C13-C14 -118°", "energy_above_the_lowest_kcal_per_mol": 0.43}
{"conformer": "4", "shape": "O1-C2-C3-C4 -135°; C3-C4-C5-C6 -137°; O1-C2-C12-C13 -115°; C2-C12-C13-C14 70°", "energy_above_the_lowest_kcal_per_mol": 0.56}

O=C(/C=C/c1ccc(F)cc1)CBr

{"conformer": "1", "shape": "O1-C2-C3-C4 -1°; C3-C4-C5-C6 -4°; O1-C2-C12-Br13 -120°", "energy_above_the_lowest_kcal_per_mol": 0.00}
{"conformer": "2", "shape": "O1-C2-C3-C4 178°; C3-C4-C5-C6 5°; O1-C2-C12-Br13 108°", "energy_above_the_lowest_kcal_per_mol": 0.45}
{"conformer": "3", "shape": "O1-C2-C3-C4 179°; C3-C4-C5-C6 -176°; O1-C2-C12-Br13 2°", "energy_above_the_lowest_kcal_per_mol": 2.13}

O=C(/C=C\c1ccc(F)cc1)CBr

{"conformer": "1", "shape": "O1-C2-C3-C4 -1°; C3-C4-C5-C6 -1°; O1-C2-C12-Br13 114°", "energy_above_the_lowest_kcal_per_mol": 0.00}
{"conformer": "2", "shape": "O1-C2-C3-C4 -147°; C3-C4-C5-C6 55°; O1-C2-C12-Br13 -119°", "energy_above_the_lowest_kcal_per_mol": 0.64}
{"conformer": "3", "shape": "O1-C2-C3-C4 133°; C3-C4-C5-C6 -33°; O1-C2-C12-Br13 -34°", "energy_above_the_lowest_kcal_per_mol": 0.78}

O=C(/C=C/c1ccc(F)cc1)CC(F)F

{"conformer": "1", "shape": "O1-C2-C3-C4 -177°; C3-C4-C5-C6 -1°; O1-C2-C12-C13 -18°; C2-C12-C13-F14 171°", "energy_above_the_lowest_kcal_per_mol": 0.00}
{"conformer": "2", "shape": "O1-C2-C3-C4 -1°; C3-C4-C5-C6 -179°; O1-C2-C12-C13 19°; C2-C12-C13-F14 -172°", "energy_above_the_lowest_kcal_per_mol": 0.10}
{"conformer": "3", "shape": "O1-C2-C3-C4 171°; C3-C4-C5-C6 -2°; O1-C2-C12-C13 -71°; C2-C12-C13-F14 -69°", "energy_above_the_lowest_kcal_per_mol": 0.22}
{"conformer": "4", "shape": "O1-C2-C3-C4 -3°; C3-C4-C5-C6 -5°; O1-C2-C12-C13 -64°; C2-C12-C13-F14 176°", "energy_above_the_lowest_kcal_per_mol": 0.40}

O=C(/C=C\c1ccc(F)cc1)C[C@H]1CO1

{"conformer": "1", "shape": "O1-C2-C3-C4 -156°; C3-C4-C5-C6 39°; O1-C2-C12-C13 56°; C2-C12-C13-C14 -33°", "energy_above_the_lowest_kcal_per_mol": 0.00}
{"conformer": "2", "shape": "O1-C2-C3-C4 -128°; C3-C4-C5-C6 -143°; O1-C2-C12-C13 20°; C2-C12-C13-C14 104°", "energy_above_the_lowest_kcal_per_mol": 0.20}
{"conformer": "3", "shape": "O1-C2-C3-C4 128°; C3-C4-C5-C6 -37°; O1-C2-C12-C13 -25°; C2-C12-C13-C14 91°", "energy_above_the_lowest_kcal_per_mol": 0.63}
{"conformer": "4", "shape": "O1-C2-C3-C4 -143°; C3-C4-C5-C6 -142°; O1-C2-C12-C13 -58°; C2-C12-C13-C14 -150°", "energy_above_the_lowest_kcal_per_mol": 0.69}
{"conformer": "5", "shape": "O1-C2-C3-C4 141°; C3-C4-C5-C6 -37°; O1-C2-C12-C13 72°; C2-C12-C13-C14 93°", "energy_above_the_lowest_kcal_per_mol": 0.88}

O=C(/C=C/c1ccc([N+](=O)[O-])cc1)CC1CCC1

{"conformer": "1", "shape": "O1-C2-C3-C4 2°; C3-C4-C5-C6 -173°; C7-C8-N9-O10 0°; O1-C2-C14-C15 -3°; C2-C14-C15-C16 -69°", "energy_above_the_lowest_kcal_per_mol": 0.00}
{"conformer": "2", "shape": "O1-C2-C3-C4 -179°; C3-C4-C5-C6 174°; C7-C8-N9-O10 -180°; O1-C2-C14-C15 -6°; C2-C14-C15-C16 -174°", "energy_above_the_lowest_kcal_per_mol": 0.13}
{"conformer": "3", "shape": "O1-C2-C3-C4 -3°; C3-C4-C5-C6 -6°; C7-C8-N9-O10 0°; O1-C2-C14-C15 107°; C2-C14-C15-C16 -171°", "energy_above_the_lowest_kcal_per_mol": 0.44}
{"conformer": "4", "shape": "O1-C2-C3-C4 179°; C3-C4-C5-C6 5°; C7-C8-N9-O10 179°; O1-C2-C14-C15 98°; C2-C14-C15-C16 -63°", "energy_above_the_lowest_kcal_per_mol": 0.52}
{"conformer": "5", "shape": "O1-C2-C3-C4 179°; C3-C4-C5-C6 -171°; C7-C8-N9-O10 -179°; O1-C2-C14-C15 96°; C2-C14-C15-C16 -64°", "energy_above_the_lowest_kcal_per_mol": 0.54}